**Electron affinities of radicals, calculated (isolated molecules, 298.15 K, ±2 kJ/mol)**

radical: anion; electron affinity (kJ/mol)
C[CH]S(=O)(=O)CC(=O)c1noc(C(=O)OC)c1SCN: C[CH-]S(=O)(=O)CC(=O)c1noc(C(=O)OC)c1SCN; 258.8
CCS(=O)(=O)[CH]C(=O)c1noc(C(=O)OC)c1SCN: CCS(=O)(=O)[CH-]C(=O)c1noc(C(=O)OC)c1SCN; 359.8
C=C(C)C(=O)[CH]CC(=O)c1ccncc1: C=C(C)C(=O)[CH-]CC(=O)c1ccncc1; 253.3
C=C(C)C(=O)C[CH]C(=O)c1ccncc1: C=C(C)C(=O)C[CH-]C(=O)c1ccncc1; 262.3
CSCOC(=O)[CH]N=[N+]=[N-]: CSCOC(=O)[CH-]N=[N+]=[N-]; 192.1
CC(C)C[N]c1cccc(CO)c1: CC(C)C[N-]c1cccc(CO)c1; 184.3
CC(C)CNc1cccc(C[O])c1: CC(C)CNc1cccc(C[O-])c1; 204.2
N#C[CH]C=NCF: N#C[CH-]C=NCF; 253.8
[O]B(O)CC=Cc1ccccc1: [O-]B(O)CC=Cc1ccccc1; 316.2